## Proton affinities, calculated (gas phase, 298.15 K, ±2 kJ/mol)

### CCC(CO)c1ccccc1

| ion formed | atom | proton affinity (kJ/mol) |
| --- | --- | --- |
| CCC(C[OH2+])c1ccccc1 | O | 816.8 |

### CS(=O)CC(=O)C=C(O)c1ccccc1

| ion formed | atom | proton affinity (kJ/mol) |
| --- | --- | --- |
| CS(=[OH+])CC(=O)C=C(O)c1ccccc1 | O | 917.8 |
| CS(=O)CC(=[OH+])C=C(O)c1ccccc1 | O | 894.6 |